Interaction energies (computed, gas phase, molecules kept rigid in the shapes that they have in contact, zero with the same shapes far apart, from a machine-learned potential, ±0.4 kJ/mol)

[Br-] and FC(F)F, Br···H:

distance (Å),interaction energy (kJ/mol)
2.03,-44
2.23,-57
2.43,-60
2.63,-58
2.83,-54
3.13,-47
3.43,-40
3.93,-31
4.43,-24
5.43,-16
6.43,-11
8.43,-6

CP(C)CCN and CC#N, P···C:

distance (Å),interaction energy (kJ/mol)
3.20,-23
3.40,-29
3.60,-30
3.80,-29
4.00,-27
4.30,-23
4.60,-18
5.10,-13
5.60,-9
6.60,-4
7.60,-2
9.60,-1

CCCSC and Nc1ccccc1, S···C:

distance (Å),interaction energy (kJ/mol)
3.39,-11
3.59,-21
3.79,-23
3.99,-22
4.19,-19
4.49,-15
4.79,-11
5.29,-7
5.79,-4
6.79,-2
7.79,-1
9.79,0

C[Si](C)(C)C=N and FC(F)F, N···H:

distance (Å),interaction energy (kJ/mol)
1.87,-12
2.07,-21
2.27,-23
2.47,-22
2.67,-20
2.97,-16
3.27,-12
3.77,-8
4.27,-5
5.27,-3
6.27,-1
8.27,-1

CC#CCl and CSC, C···S:

distance (Å),interaction energy (kJ/mol)
3.45,-8
3.65,-14
3.85,-15
4.05,-14
4.25,-13
4.55,-10
4.85,-7
5.35,-5
5.85,-3
6.85,-1
7.85,-1
9.85,0

NCC1CC1 and CCO, N···H:

distance (Å),interaction energy (kJ/mol)
1.53,-15
1.73,-33
1.93,-37
2.13,-35
2.33,-30
2.63,-23
2.93,-17
3.43,-10
3.93,-6
4.93,-3
5.93,-1
7.93,0